# Calculated acidities of NCCNC(=O)c1cccc(S)c1 (gas phase, 298.15 K, ±0.02 eV)

{"ion_formed": "NCCNC(=O)c1cccc([S-])c1", "atom": "S", "deprotonation_enthalpy_ev": 14.475}
{"ion_formed": "NCC[N-]C(=O)c1cccc(S)c1", "atom": "N", "deprotonation_enthalpy_ev": 15.058}